**Bond dissociation enthalpies, computed (gas phase, 298.15 K, some bonds left out, from a machine-learned potential, ±0.6 kcal/mol)**

**FC1CCCC(C2CC2)O1**

| bond | radicals formed | bond dissociation enthalpy (kcal/mol) |
| --- | --- | --- |
| C-F | [F] + [CH]1CCCC(C2CC2)O1 | 118.5 |
| C-C | FC1CCC[CH]O1 + [CH]1CC1 | 98.8 |
| C-H | F[C]1CCCC(C2CC2)O1 + [H] | 98.7 |
| C-H | FC1C[CH]CC(C2CC2)O1 + [H] | 99.5 |
| C-H | FC1CC[CH]C(C2CC2)O1 + [H] | 100.6 |
| C-H | FC1CCC[C](C2CC2)O1 + [H] | 95.1 |
| C-H | FC1CCCC([C]2CC2)O1 + [H] | 107.9 |
| C-H | FC1CCCC(C2[CH]C2)O1 + [H] | 109.3 |

**C#CC(N)C(=O)OCBr**

| bond | radicals formed | bond dissociation enthalpy (kcal/mol) |
| --- | --- | --- |
| C-C | [C]#C + N[CH]C(=O)OCBr | 99.9 |
| C-N | C#C[CH]C(=O)OCBr + [NH2] | 71.7 |
| C-C | C#C[CH]N + O=[C]OCBr | 73.0 |
| C-O | C#CC(N)[C]=O + [O]CBr | 95.6 |
| C-Br | C#CC(N)C(=O)O[CH2] + [Br] | 67.8 |
| C-H | [C]#CC(N)C(=O)OCBr + [H] | 133.2 |
| C-H | C#C[C](N)C(=O)OCBr + [H] | 70.5 |
| N-H | C#CC([NH])C(=O)OCBr + [H] | 103.0 |
| C-H | C#CC(N)C(=O)O[CH]Br + [H] | 99.6 |

**CC(C)N1CCN(Cc2ccccc2)CC1**

| bond | radicals formed | bond dissociation enthalpy (kcal/mol) |
| --- | --- | --- |
| C-C | [CH3] + C[CH]N1CCN(Cc2ccccc2)CC1 | 75.9 |
| C-N | C[CH]C + c1ccc(CN2CC[N]CC2)cc1 | 73.9 |
| C-N | CC(C)N1CC[N]CC1 + [CH2]c1ccccc1 | 64.9 |
| C-C | [CH2]N1CCN(C(C)C)CC1 + [c]1ccccc1 | 90.5 |
| C-H | [CH2]C(C)N1CCN(Cc2ccccc2)CC1 + [H] | 96.6 |
| C-H | C[C](C)N1CCN(Cc2ccccc2)CC1 + [H] | 86.9 |
| C-H | CC(C)N1[CH]CN(Cc2ccccc2)CC1 + [H] | 88.5 |
| C-H | CC(C)N1C[CH]N(Cc2ccccc2)CC1 + [H] | 88.3 |
| C-H | CC(C)N1CCN([CH]c2ccccc2)CC1 + [H] | 79.8 |
| C-H | CC(C)N1CCN(Cc2[c]cccc2)CC1 + [H] | 107.5 |
| C-H | CC(C)N1CCN(Cc2c[c]ccc2)CC1 + [H] | 107.3 |
| C-H | CC(C)N1CCN(Cc2cc[c]cc2)CC1 + [H] | 107.6 |

**O=C(Cn1ncnn1)c1ncncn1**

| bond | radicals formed | bond dissociation enthalpy (kcal/mol) |
| --- | --- | --- |
| C-C | O=[C]c1ncncn1 + [CH2]n1ncnn1 | 77.1 |
| C-N | [CH2]C(=O)c1ncncn1 + C1=N[N]N=N1 | 91.9 |
| C-C | O=[C]Cn1ncnn1 + [c]1ncncn1 | 90.7 |
| C-H | O=C([CH]n1ncnn1)c1ncncn1 + [H] | 91.4 |
| C-H | O=C(Cn1n[c]nn1)c1ncncn1 + [H] | 121.5 |
| C-H | O=C(Cn1ncnn1)c1n[c]ncn1 + [H] | 109.0 |

**CC(C)C(C)(C)CC(F)(F)F**

| bond | radicals formed | bond dissociation enthalpy (kcal/mol) |
| --- | --- | --- |
| C-C | [CH3] + C[CH]C(C)(C)CC(F)(F)F | 85.9 |
| C-C | C[CH]C + C[C](C)CC(F)(F)F | 79.7 |
| C-C | C[C](CC(F)(F)F)C(C)C + [CH3] | 83.1 |
| C-C | C[C](C)C(C)C + [CH2]C(F)(F)F | 86.4 |
| C-C | [CH2]C(C)(C)C(C)C + F[C](F)F | 98.9 |
| C-F | CC(C)C(C)(C)C[C](F)F + [F] | 125.9 |
| C-H | [CH2]C(C)C(C)(C)CC(F)(F)F + [H] | 100.7 |
| C-H | C[C](C)C(C)(C)CC(F)(F)F + [H] | 95.7 |
| C-H | [CH2]C(C)(CC(F)(F)F)C(C)C + [H] | 101.7 |
| C-H | CC(C)C(C)(C)[CH]C(F)(F)F + [H] | 100.5 |

**C#Cc1ccc2ccc(C=C)nc2c1**

| bond | radicals formed | bond dissociation enthalpy (kcal/mol) |
| --- | --- | --- |
| C-C | [C]#C + C=Cc1ccc2cc[c]cc2n1 | 139.6 |
| C-C | C#Cc1ccc2cc[c]nc2c1 + [CH]=C | 111.5 |
| C-H | [C]#Cc1ccc2ccc(C=C)nc2c1 + [H] | 130.9 |
| C-H | C#Cc1[c]cc2ccc(C=C)nc2c1 + [H] | 114.3 |
| C-H | C#Cc1c[c]c2ccc(C=C)nc2c1 + [H] | 113.0 |
| C-H | C#Cc1ccc2[c]cc(C=C)nc2c1 + [H] | 112.5 |
| C-H | C#Cc1ccc2c[c]c(C=C)nc2c1 + [H] | 112.1 |
| C-H | C#Cc1ccc2ccc([C]=C)nc2c1 + [H] | 105.3 |
| C-H | [CH]=Cc1ccc2ccc(C#C)cc2n1 + [H] | 110.6 |
| C-H | C#Cc1[c]c2nc(C=C)ccc2cc1 + [H] | 116.2 |